# Bond lengths and angles, calculated (isolated molecules, atoms numbered as in the SMILES, hydrogens last)

## O/N=C/[C@@H]1CS[C@H]2NCC[C@H]2[C@@H]1O

| bond | length (Å) |
| --- | --- |
| O1-N2 | 1.400 |
| N2=C3 | 1.273 |
| C3-C4 | 1.499 |
| C4-C5 | 1.529 |
| C5-S6 | 1.804 |
| S6-C7 | 1.844 |
| C7-N8 | 1.440 |
| N8-C9 | 1.472 |
| C9-C10 | 1.542 |
| C10-C11 | 1.536 |
| C11-C12 | 1.519 |
| C12-O13 | 1.420 |
| C12-C4 | 1.532 |
| C11-C7 | 1.525 |

| angle | value (degrees) |
| --- | --- |
| O1-N2-C3 | 111.1 |
| N2-C3-C4 | 121.4 |
| C3-C4-C5 | 109.5 |
| C3-C4-C12 | 112.9 |
| C5-C4-C12 | 111.4 |
| C4-C5-S6 | 111.0 |
| C5-S6-C7 | 99.2 |
| S6-C7-N8 | 110.6 |
| S6-C7-C11 | 112.3 |
| N8-C7-C11 | 101.3 |
| C7-N8-C9 | 107.4 |
| N8-C9-C10 | 104.2 |
| C9-C10-C11 | 104.7 |
| C10-C11-C12 | 116.5 |

## O/N=C/[C@@H]1CSCN1

| bond | length (Å) |
| --- | --- |
| O1-N2 | 1.399 |
| N2=C3 | 1.272 |
| C3-C4 | 1.494 |
| C4-C5 | 1.533 |
| C5-S6 | 1.818 |
| S6-C7 | 1.854 |
| C7-N8 | 1.442 |
| N8-C4 | 1.462 |

| angle | value (degrees) |
| --- | --- |
| O1-N2-C3 | 110.6 |
| N2-C3-C4 | 120.1 |
| C3-C4-C5 | 115.1 |
| C3-C4-N8 | 110.1 |
| C5-C4-N8 | 108.7 |
| C4-C5-S6 | 104.9 |
| C5-S6-C7 | 91.8 |
| S6-C7-N8 | 108.0 |
| C7-N8-C4 | 106.3 |

## O/N=C\[C@@H]1CSc2c(C[C@@H]3SCCC[C@H]3Cl)cnnc21

| bond | length (Å) |
| --- | --- |
| O1-N2 | 1.406 |
| N2=C3 | 1.275 |
| C3-C4 | 1.498 |
| C4-C5 | 1.535 |
| C5-S6 | 1.827 |
| S6-C7 | 1.747 |
| C7:C8 | 1.380 |
| C8-C9 | 1.505 |
| C9-C10 | 1.540 |
| C10-S11 | 1.820 |
| S11-C12 | 1.804 |
| C12-C13 | 1.519 |
| C13-C14 | 1.525 |
| C14-C15 | 1.520 |
| C15-Cl16 | 1.803 |
| C8:C17 | 1.408 |
| C17:N18 | 1.326 |
| N18:N19 | 1.343 |
| N19:C20 | 1.315 |
| C20-C4 | 1.506 |
| C20:C7 | 1.406 |
| C15-C10 | 1.521 |

| angle | value (degrees) |
| --- | --- |
| O1-N2-C3 | 110.9 |
| N2-C3-C4 | 125.4 |
| C3-C4-C5 | 113.4 |
| C3-C4-C20 | 113.1 |
| C5-C4-C20 | 105.2 |
| C4-C5-S6 | 106.3 |
| C5-S6-C7 | 90.9 |
| S6-C7-C8 | 129.3 |
| S6-C7-C20 | 112.7 |
| C8-C7-C20 | 118.0 |
| C7-C8-C9 | 122.8 |
| C7-C8-C17 | 114.2 |
| C9-C8-C17 | 123.0 |
| C8-C9-C10 | 116.2 |

## O/N=C/[C@@H]1Cc2[nH]nnc2N1

| bond | length (Å) |
| --- | --- |
| O1-N2 | 1.397 |
| N2=C3 | 1.273 |
| C3-C4 | 1.489 |
| C4-C5 | 1.565 |
| C5-C6 | 1.491 |
| C6:N7 | 1.348 |
| N7:N8 | 1.351 |
| N8:N9 | 1.318 |
| N9:C10 | 1.346 |
| C10-N11 | 1.402 |
| N11-C4 | 1.489 |
| C10:C6 | 1.360 |

| angle | value (degrees) |
| --- | --- |
| O1-N2-C3 | 110.9 |
| N2-C3-C4 | 118.6 |
| C3-C4-C5 | 112.9 |
| C3-C4-N11 | 110.8 |
| C5-C4-N11 | 105.8 |
| C4-C5-C6 | 98.8 |
| C5-C6-N7 | 145.0 |
| C5-C6-C10 | 110.8 |
| N7-C6-C10 | 103.4 |
| C6-N7-N8 | 110.5 |
| N7-N8-N9 | 108.0 |
| N8-N9-C10 | 106.9 |
| N9-C10-N11 | 135.8 |
| N9-C10-C6 | 111.1 |

## O/N=C/[C@@H]1Cc2c(C(F)F)cncc21

| bond | length (Å) |
| --- | --- |
| O1-N2 | 1.400 |
| N2=C3 | 1.273 |
| C3-C4 | 1.485 |
| C4-C5 | 1.583 |
| C5-C6 | 1.514 |
| C6:C7 | 1.382 |
| C7-C8 | 1.495 |
| C8-F9 | 1.360 |
| C8-F10 | 1.356 |
| C7:C11 | 1.400 |
| C11:N12 | 1.338 |
| N12:C13 | 1.342 |
| C13:C14 | 1.381 |
| C14-C4 | 1.526 |
| C14:C6 | 1.384 |

| angle | value (degrees) |
| --- | --- |
| O1-N2-C3 | 110.6 |
| N2-C3-C4 | 119.4 |
| C3-C4-C5 | 115.3 |
| C3-C4-C14 | 115.9 |
| C5-C4-C14 | 85.8 |
| C4-C5-C6 | 86.7 |
| C5-C6-C7 | 145.6 |
| C5-C6-C14 | 93.7 |
| C7-C6-C14 | 120.7 |
| C6-C7-C8 | 123.3 |
| C6-C7-C11 | 114.7 |
| C8-C7-C11 | 122.0 |
| C7-C8-F9 | 109.7 |
| C7-C8-F10 | 110.7 |

## O/N=C\[C@@H]1Cc2c(C(F)F)cncc21

| bond | length (Å) |
| --- | --- |
| O1-N2 | 1.404 |
| N2=C3 | 1.276 |
| C3-C4 | 1.493 |
| C4-C5 | 1.574 |
| C5-C6 | 1.515 |
| C6:C7 | 1.381 |
| C7-C8 | 1.495 |
| C8-F9 | 1.356 |
| C8-F10 | 1.360 |
| C7:C11 | 1.401 |
| C11:N12 | 1.338 |
| N12:C13 | 1.343 |
| C13:C14 | 1.381 |
| C14-C4 | 1.525 |
| C14:C6 | 1.384 |

| angle | value (degrees) |
| --- | --- |
| O1-N2-C3 | 110.4 |
| N2-C3-C4 | 125.1 |
| C3-C4-C5 | 116.6 |
| C3-C4-C14 | 116.3 |
| C5-C4-C14 | 86.3 |
| C4-C5-C6 | 86.6 |
| C5-C6-C7 | 145.6 |
| C5-C6-C14 | 93.8 |
| C7-C6-C14 | 120.6 |
| C6-C7-C8 | 123.4 |
| C6-C7-C11 | 114.6 |
| C8-C7-C11 | 122.0 |
| C7-C8-F9 | 110.7 |
| C7-C8-F10 | 109.7 |